**Conformers of C=C[C@]1(Cl)C[C@H]2C[C@@H]([N+](=O)[O-])[C@]2(C(=O)Oc2ccccn2)C1, calculated (gas phase, atoms numbered as in the SMILES, hydrogens last, machine-learned potential, ±0.004 eV)**

| conformer | shape | ΔE (eV) |
| --- | --- | --- |
| 1 | C1-C2-C3-Cl4 -4°; C7-C8-N9-O10 22°; C8-C12-C13-O14 90°; C12-C13-O15-C16 -179°; C13-O15-C16-C17 -85° | 0.000 |
| 2 | C1-C2-C3-Cl4 -6°; C7-C8-N9-O10 -42°; C8-C12-C13-O14 55°; C12-C13-O15-C16 174°; C13-O15-C16-C17 -87° | 0.049 |
| 3 | C1-C2-C3-Cl4 -121°; C7-C8-N9-O10 32°; C8-C12-C13-O14 -94°; C12-C13-O15-C16 -178°; C13-O15-C16-C17 55° | 0.076 |
| 4 | C1-C2-C3-Cl4 -121°; C7-C8-N9-O10 9°; C8-C12-C13-O14 84°; C12-C13-O15-C16 177°; C13-O15-C16-C17 96° | 0.079 |
| 5 | C1-C2-C3-Cl4 -128°; C7-C8-N9-O10 -42°; C8-C12-C13-O14 37°; C12-C13-O15-C16 -177°; C13-O15-C16-C17 -101° | 0.081 |